Proton affinities (computed, isolated molecules, 298.15 K, ±0.02 eV)

**CC(=O)OOC(=O)Cc1ccc(N)cc1**

ion formed: atom; proton affinity (eV)
CC(=O)OOC(=O)Cc1ccc([NH3+])cc1: N; 9.192
CC(=O)OOC(=[OH+])Cc1ccc(N)cc1: O; 8.789
CC(=[OH+])OOC(=O)Cc1ccc(N)cc1: O; 8.707

**Nc1nc(=O)[nH]cc1-c1ccco1**

Nc1[nH+]c(=O)[nH]cc1-c1ccco1: N; 9.950
[NH3+]c1nc(=O)[nH]cc1-c1ccco1: N; 8.742

**COC(=O)c1cnc(N)nc1**

COC(=O)c1cnc(N)[nH+]c1: N; 9.388
COC(=[OH+])c1cnc(N)nc1: O; 8.800
COC(=O)c1cnc([NH3+])nc1: N; 8.681

**CS(=O)(=O)C=CC=O**

CS(=O)(=[OH+])C=CC=O: O; 8.456
CS(=O)(=O)C=CC=[OH+]: O; 8.449

**COC(=O)CCc1cccc(C2CC2)c1**

COC(=[OH+])CCc1cccc(C2CC2)c1: O; 9.016
C[OH+]C(=O)CCc1cccc(C2CC2)c1: O; 8.369

**C1CCC2SC2C1**

C1CCC2[SH+]C2C1: S; 8.841